Calculated tautomeric equilibria (isolated molecules, 298.15 K, ±0.018 eV)

tautomer A: tautomer B; ΔH (A to B) (eV); ΔG (A to B) (eV); B at equilibrium (%)
C=C(O)OCOCC1CC1: CC(=O)OCOCC1CC1; -1.060; -1.093; >99
CC(=O)OCOC=CO: CC(=O)OCOCC=O; -0.223; -0.220; >99
C=C(O)OCOCC=O: CC(=O)OCOCC=O; -1.119; -1.116; >99
C=C(O)OCOC=CO: CC(=O)OCOCC=O; -1.396; -1.417; >99
C=C(O)OCOCCN: CC(=O)OCOCCN; -1.117; -1.109; >99
C=C(O)OCOCCO: CC(=O)OCOCCO; -1.100; -1.100; >99
C=C(O)OCOCN: CC(=O)OCOCN; -1.059; -1.089; >99
C=C(O)OCOCN(C)C: CC(=O)OCOCN(C)C; -0.958; -1.048; >99